Computed conformers (gas phase, atoms numbered as in the SMILES, hydrogens last, ±0.4 kJ/mol):

Cc1nnc(CS[C@H]2CN[C@@H](O)N2)c(NN)c1C

| conformer | shape | relative energy (kJ/mol) |
| --- | --- | --- |
| 1 | N4-C5-C6-S7 113°; C5-C6-S7-C8 -54°; C6-S7-C8-C9 -51°; N10-C11-O12-H29 70°; C5-C14-N15-N16 -119°; hydrogen bond O12-H···N3 2.24 Å | 0.0 |
| 2 | N4-C5-C6-S7 116°; C5-C6-S7-C8 -55°; C6-S7-C8-C9 -46°; N10-C11-O12-H29 35°; C5-C14-N15-N16 127° | 5.5 |
| 3 | N4-C5-C6-S7 77°; C5-C6-S7-C8 81°; C6-S7-C8-C9 -75°; N10-C11-O12-H29 54°; C5-C14-N15-N16 142°; hydrogen bond N15-H···N13 2.29 Å; hydrogen bond N16-H···N10 2.13 Å | 5.8 |
| 4 | N4-C5-C6-S7 -110°; C5-C6-S7-C8 53°; C6-S7-C8-C9 69°; N10-C11-O12-H29 56°; C5-C14-N15-N16 -123° | 7.6 |
| 5 | N4-C5-C6-S7 -92°; C5-C6-S7-C8 64°; C6-S7-C8-C9 70°; N10-C11-O12-H29 55°; C5-C14-N15-N16 -46° | 17.8 |

C1=C[C@H](Cc2ccccc2)CC1

| conformer | shape | relative energy (kJ/mol) |
| --- | --- | --- |
| 1 | C2-C3-C4-C5 66°; C3-C4-C5-C6 -100° | 0.0 |
| 2 | C2-C3-C4-C5 -64°; C3-C4-C5-C6 -96° | 0.2 |
| 3 | C2-C3-C4-C5 62°; C3-C4-C5-C6 80° | 0.4 |
| 4 | C2-C3-C4-C5 177°; C3-C4-C5-C6 -72° | 0.5 |
| 5 | C2-C3-C4-C5 -62°; C3-C4-C5-C6 -100° | 3.8 |

NC[C@H]1C[C@H](C(F)(F)F)C(=O)O1

| conformer | shape | relative energy (kJ/mol) |
| --- | --- | --- |
| 1 | H13-N1-C2-C3 163°; N1-C2-C3-C4 -56°; C4-C5-C6-F7 176° | 0.0 |
| 2 | H13-N1-C2-C3 169°; N1-C2-C3-C4 -57°; C4-C5-C6-F7 -56° | 1.2 |
| 3 | H13-N1-C2-C3 64°; N1-C2-C3-C4 178°; C4-C5-C6-F7 62° | 5.5 |
| 4 | H13-N1-C2-C3 -62°; N1-C2-C3-C4 -178°; C4-C5-C6-F7 -57° | 6.3 |
| 5 | H13-N1-C2-C3 61°; N1-C2-C3-C4 -177°; C4-C5-C6-F7 -64° | 7.3 |